# Calculated reaction thermochemistry (isolated molecules, 298.15 K, ±3 kJ/mol)

reaction: reaction enthalpy (kJ/mol) | Gibbs energy of reaction (kJ/mol) | log10 K
CN(C)c1nc[nH]n1 + ClCl → CN(CCl)c1nc[nH]n1 + Cl: -139 | -136 | 23.8
CN(C)c1nc[nH]n1 + ClCl → CN(C)c1n[nH]c(Cl)n1 + Cl: -113 | -111 | 19.4
CN(C)c1nc[nH]n1 + O[N+](=O)[O-] → CN(C)c1n[nH]c([N+](=O)[O-])n1 + O: -99 | -94 | 16.5